Bond lengths and angles of Nc1ccc(-c2ccc(C(F)(F)F)o2)cc1, calculated (gas phase, atoms numbered as in the SMILES, hydrogens last):

bond,length (Å)
N1-C2,1.393
C2:C3,1.398
C3:C4,1.384
C4:C5,1.397
C5-C6,1.454
C6:C7,1.365
C7:C8,1.427
C8:C9,1.354
C9-C10,1.483
C10-F11,1.334
C10-F12,1.338
C10-F13,1.338
C9:O14,1.355
C5:C15,1.397
C15:C16,1.386
C16:C2,1.396
O14:C6,1.364

angle,value (degrees)
N1-C2-C3,120.6
N1-C2-C16,120.7
C3-C2-C16,118.6
C2-C3-C4,120.6
C3-C4-C5,121.0
C4-C5-C6,120.5
C4-C5-C15,118.4
C6-C5-C15,121.2
C5-C6-C7,133.5
C5-C6-O14,116.8
C7-C6-O14,109.7
C6-C7-C8,106.7
C7-C8-C9,105.5
C8-C9-C10,132.3